# Binding of pairs of molecules (computed, gas phase, best geometry found, against the relaxed molecules far apart, ±0.1 kcal/mol)

pair: interaction energy (kcal/mol)
CC(C)CCl with N (ammonia): -3.6
O=C=O (carbon dioxide) with OCCO (ethylene glycol): -4.0
C[P@@H][N+](=O)[O-] with COC (dimethyl ether): -6.4
C/C=C/[C@@H](O)Cl with N (ammonia): -10.0